## Conformers, calculated (isolated molecules, atoms numbered as in the SMILES, hydrogens last, from a machine-learned potential, ±0.4 kJ/mol)

### C[Si](C)(CS(C)(=O)=O)[C@H]1CCCN1

conformer: shape, relative energy (kJ/mol)
- 1: C1-Si2-C4-S5 72°; Si2-C4-S5-C6 -173°; C1-Si2-C9-C10 74°; hydrogen bond N13-H···O8 2.21 Å, 0.00
- 2: C1-Si2-C4-S5 -64°; Si2-C4-S5-C6 179°; C1-Si2-C9-C10 -71°; hydrogen bond N13-H···O7 2.17 Å, 5.81
- 3: C1-Si2-C4-S5 -154°; Si2-C4-S5-C6 -173°; C1-Si2-C9-C10 165°, 6.43
- 4: C1-Si2-C4-S5 81°; Si2-C4-S5-C6 -55°; C1-Si2-C9-C10 68°; hydrogen bond N13-H···O7 2.18 Å, 9.49
- 5: C1-Si2-C4-S5 -46°; Si2-C4-S5-C6 -170°; C1-Si2-C9-C10 61°, 9.54

### OCCc1ccc2c(B(O)O)nc(Br)cc2c1

- 1: H18-O1-C2-C3 174°; O1-C2-C3-C4 -67°; C2-C3-C4-C5 -83°; C7-C8-B9-O10 -180°; C8-B9-O10-H25 0°; hydrogen bond O10-H···N12 2.12 Å, 0.00
- 2: H18-O1-C2-C3 -65°; O1-C2-C3-C4 -176°; C2-C3-C4-C5 83°; C7-C8-B9-O10 180°; C8-B9-O10-H25 0°; hydrogen bond O10-H···N12 2.12 Å, 0.82
- 3: H18-O1-C2-C3 66°; O1-C2-C3-C4 179°; C2-C3-C4-C5 80°; C7-C8-B9-O10 0°; C8-B9-O10-H25 180°; hydrogen bond O11-H···N12 2.12 Å, 0.92

### CO[C@H]1CCCC[C@H]([Si](C)(C)C)[C@H]2CCCC[C@]12[N+](=O)[O-]

- 1: C1-O2-C3-C4 78°; C7-C8-Si9-C10 174°; C17-C18-N19-O20 130°; C8 on C13 equatorial; N19 on C18 axial; C3 on C18 equatorial, 0.00
- 2: C1-O2-C3-C4 71°; C7-C8-Si9-C10 -64°; C17-C18-N19-O20 129°; C8 on C13 equatorial; N19 on C18 axial; C3 on C18 equatorial, 7.69
- 3: C1-O2-C3-C4 94°; C7-C8-Si9-C10 63°; C17-C18-N19-O20 131°; C8 on C13 equatorial; N19 on C18 axial; C3 on C18 equatorial, 10.15
- 4: C1-O2-C3-C4 88°; C7-C8-Si9-C10 50°; C17-C18-N19-O20 -64°; C8 on C13 equatorial; N19 on C18 axial; C3 on C18 equatorial, 15.60